# Computed reaction enthalpies from bond strengths (gas phase, 298.15 K, bond dissociation enthalpies in kcal/mol, from a machine-learned potential, ±0.5 kcal/mol)

C#Cc1csc(OC(C)=O)n1 + [H][H] -> C#Cc1cscn1 + CC(=O)O
Broken: C-O in C#Cc1csc(OC(C)=O)n1 97.4, H-H in [H][H] 104.1
Formed: C-H in C#Cc1cscn1 111.8, O-H in CC(=O)O 109.3
ΔH = 201.5 - 221.1 = -19.6 kcal/mol